Computed forces (±0.009 eV/Å), one bond to hydrogen stretched or pressed. Atoms in the order of the SMILES, hydrogens last

molecule       bond    relaxed length (Å)  length (Å)  force on H, away from its neighbour (eV/Å)  energy above the relaxed shape (eV)
CC/C=C/N(C)CS  C7–H19  1.08                1.30        -3.94                                       0.53
O/C=C\CBr      O1–H6   0.97                1.07        -3.36                                       0.18